## Bonds broken and formed (computed, gas phase, 298.15 K, bond dissociation enthalpies in kJ/mol, ±2 kJ/mol)

CS(=O)c1ncccc1F + chlorine (ClCl) → O=S(CCl)c1ncccc1F + hydrogen chloride (Cl): ΔH -107.2 kJ/mol
  broken: C-H in CS(=O)c1ncccc1F 430.4, Cl-Cl in chlorine (ClCl) 242.0
  formed: C-Cl in O=S(CCl)c1ncccc1F 348.5, H-Cl in hydrogen chloride (Cl) 431.1